Computed isomers (gas phase, 298.15 K, machine-learned potential, ±0.009 eV):

C6H15NSi:

isomer: enthalpy above the lowest of these (eV)
C/N=C(\C[SiH3])C(C)C: 0.000
C/N=C(/C[SiH3])C(C)C: 0.107

C8H14O2:

OCCO/C=C/C1CCC1: 0.000
OCCO/C=C\C1CCC1: 0.061

C6H8O4:

O=C/C=C/[C@@H](O)CC(=O)O: 0.000
O=C/C=C\[C@@H](O)CC(=O)O: 0.027

C10H8BrFO2:

O=C(/C=C(\O)c1ccc(F)cc1)CBr: 0.000
O=C(/C=C(/O)c1ccc(F)cc1)CBr: 0.557

C3H6ClNO2S:

CS(=O)(=O)[C@@H]1C[N@@]1Cl: 0.000
CS(=O)(=O)[C@@H]1C[N@]1Cl: 0.153

C12H22O:

C1CCO[C@@H]2CCCCC[C@@H]2CC1: 0.000
C1CCO[C@@H]2CCCCC[C@H]2CC1: 0.010